Geometry, calculated (isolated molecules, Å, at the energy minimum)

C#C[C@H](Cl)OC(=O)c1nn[nH]n1, C5H3ClN4O2

Rotational constants (GHz): 1.769, 0.435, 0.390

15
C#C[C@H](Cl)OC(=O)c1nn[nH]n1 C5H3ClN4O2
N 1.3329 1.4380 3.0669
O -0.2930 -0.4214 -0.4776
C -0.3257 -0.9118 -1.8034
C -1.7096 -0.9729 -2.2346
H 1.8473 1.9010 3.7978
H 0.2810 -0.2823 -2.4468
C -2.8482 -1.0113 -2.6194
O 1.7932 0.3717 -0.8593
C 0.8059 0.6245 1.2823
Cl 0.4217 -2.5326 -1.8596
N -0.2406 0.4342 2.1200
H -3.8558 -1.0497 -2.9523
N 1.8185 1.2599 1.8592
N 0.1120 0.9612 3.2591
C 0.8605 0.1914 -0.1323

C#CC(F)(F)[C@H](Br)O[C@]1(N)CS1, C6H6BrF2NOS

Rotational constants (GHz): 0.804, 0.477, 0.390

18
C#CC(F)(F)[C@H](Br)O[C@]1(N)CS1 C6H6BrF2NOS
H -1.0882 2.2029 -1.0756
F 2.5965 -0.1199 1.9515
C 1.4110 -0.5678 1.4812
N -1.5251 1.3678 -1.4407
H -2.3103 1.1369 -0.8444
C -0.3886 -0.7024 3.4397
S 0.6064 0.2480 -2.7838
H 1.7926 0.3225 -0.4365
C 0.4286 -0.6452 2.5603
C -0.6135 0.2884 -1.4589
C 0.9941 0.3162 0.3045
O -0.1780 -0.1817 -0.1883
F 1.6391 -1.8064 0.9758
H -0.6071 -1.8031 -2.0967
Br 0.8613 2.1824 0.9220
C -0.8447 -0.8012 -2.4222
H -1.6690 -0.6815 -3.1097
H -1.1050 -0.7557 4.2219